Conformers (computed, gas phase, atoms numbered as in the SMILES, hydrogens last, from a machine-learned potential, ±0.1 kcal/mol):

CO[C@H](O[C@@H]1C[C@H](C(=O)OC(C)=O)SCN1)[C@H]1CCC[C@H]1C

conformer: shape, energy above the lowest (kcal/mol)
1: C1-O2-C3-O4 67°; O2-C3-O4-C5 65°; C3-O4-C5-C6 -136°; C6-C7-C8-O9 -122°; C7-C8-O10-C11 177°; O4 on C5 axial; C8 on C7 axial, 0.00
2: C1-O2-C3-O4 -155°; O2-C3-O4-C5 64°; C3-O4-C5-C6 -170°; C6-C7-C8-O9 -7°; C7-C8-O10-C11 -68°, 2.11
3: C1-O2-C3-O4 -65°; O2-C3-O4-C5 111°; C3-O4-C5-C6 -169°; C6-C7-C8-O9 -31°; C7-C8-O10-C11 -161°; hydrogen bond N16-H···O9 2.15 Å, 3.41
4: C1-O2-C3-O4 -152°; O2-C3-O4-C5 69°; C3-O4-C5-C6 -167°; C6-C7-C8-O9 -34°; C7-C8-O10-C11 -165°; hydrogen bond N16-H···O9 2.14 Å, 4.55
5: C1-O2-C3-O4 -66°; O2-C3-O4-C5 108°; C3-O4-C5-C6 -165°; C6-C7-C8-O9 -4°; C7-C8-O10-C11 -159°, 4.59

C(=C/[C@H]1CCCCN1)/c1ccncc1

1: C1-C2-C3-C4 143°; C2-C1-C9-C10 -147°; C2 on C3 equatorial, 0.00
2: C1-C2-C3-C4 133°; C2-C1-C9-C10 -144°; C2 on C3 axial, 2.46
3: C1-C2-C3-C4 -167°; C2-C1-C9-C10 -44°; C2 on C3 axial, 2.88
4: C1-C2-C3-C4 114°; C2-C1-C9-C10 -92°; C2 on C3 axial, 3.66

CC(=O)N/C=C/c1cccc(C2CC2)c1

1: C1-C2-N4-C5 180°; C2-N4-C5-C6 -180°; C5-C6-C7-C8 -175°; C10-C11-C12-C13 -34°, 0.00
2: C1-C2-N4-C5 -179°; C2-N4-C5-C6 180°; C5-C6-C7-C8 8°; C10-C11-C12-C13 -36°, 0.12
3: C1-C2-N4-C5 178°; C2-N4-C5-C6 -180°; C5-C6-C7-C8 -174°; C10-C11-C12-C13 65°, 0.96
4: C1-C2-N4-C5 -180°; C2-N4-C5-C6 -180°; C5-C6-C7-C8 7°; C10-C11-C12-C13 -122°, 1.05
5: C1-C2-N4-C5 177°; C2-N4-C5-C6 -178°; C5-C6-C7-C8 9°; C10-C11-C12-C13 60°, 1.09

CC#CC[C@H](CC=O)C(=O)OC

1: C3-C4-C5-C6 64°; C4-C5-C6-C7 72°; C5-C6-C7-O8 5°; C4-C5-C9-O10 128°; C5-C9-O11-C12 179°, 0.00
2: C3-C4-C5-C6 -60°; C4-C5-C6-C7 -70°; C5-C6-C7-O8 -5°; C4-C5-C9-O10 -20°; C5-C9-O11-C12 180°, 0.37
3: C3-C4-C5-C6 -58°; C4-C5-C6-C7 -67°; C5-C6-C7-O8 -3°; C4-C5-C9-O10 162°; C5-C9-O11-C12 -180°, 0.51
4: C3-C4-C5-C6 -62°; C4-C5-C6-C7 175°; C5-C6-C7-O8 -2°; C4-C5-C9-O10 93°; C5-C9-O11-C12 179°, 0.96
5: C3-C4-C5-C6 61°; C4-C5-C6-C7 70°; C5-C6-C7-O8 6°; C4-C5-C9-O10 -53°; C5-C9-O11-C12 -179°, 1.30

F[C@H]1CSc2nocc21

1: differs in other angles, 0.00
2: differs in other angles, 1.11

O=[N+]([O-])[C@H]1CC[C@H]([N+](=O)[O-])C1

1: O1-N2-C4-C5 -64°; C6-C7-N8-O9 -89°, 0.00
2: O1-N2-C4-C5 -64°; C6-C7-N8-O9 113°, 1.60